Conformers, calculated (gas phase, atoms numbered as in the SMILES, hydrogens last, from a machine-learned potential, ±0.1 kcal/mol):

**C[S@](=O)/C=C/OCC(C)(C)C**

| conformer | shape | relative energy (kcal/mol) |
| --- | --- | --- |
| 1 | C1-S2-C4-C5 117°; C4-C5-O6-C7 1°; C5-O6-C7-C8 180°; O6-C7-C8-C9 61° | 0.00 |
| 2 | C1-S2-C4-C5 -128°; C4-C5-O6-C7 1°; C5-O6-C7-C8 -179°; O6-C7-C8-C9 -60° | 0.08 |
| 3 | C1-S2-C4-C5 118°; C4-C5-O6-C7 -175°; C5-O6-C7-C8 -177°; O6-C7-C8-C9 -60° | 1.56 |
| 4 | C1-S2-C4-C5 118°; C4-C5-O6-C7 -1°; C5-O6-C7-C8 104°; O6-C7-C8-C9 -62° | 2.50 |

**O=[N+]([O-])c1cccc(/C=C\c2ccncc2)c1**

| conformer | shape | relative energy (kcal/mol) |
| --- | --- | --- |
| 1 | O1-N2-C4-C5 1°; C7-C8-C9-C10 -41°; C9-C10-C11-C12 140° | 0.00 |
| 2 | O1-N2-C4-C5 -3°; C7-C8-C9-C10 142°; C9-C10-C11-C12 141° | 0.27 |